**Conformers (calculated, gas phase, atoms numbered as in the SMILES, hydrogens last, ±0.4 kJ/mol)**

O=C(C[C@@H](O)c1ncn[nH]1)c1ccccc1:

conformer: shape | ΔE (kJ/mol)
- 1: O1-C2-C3-C4 -5°; C2-C3-C4-O5 62°; C3-C4-O5-H20 -65°; C3-C4-C6-N7 47°; O1-C2-C11-C12 2°; hydrogen bond O5-H···O1 2.06 Å | 0.0
- 2: O1-C2-C3-C4 5°; C2-C3-C4-O5 166°; C3-C4-O5-H20 119°; C3-C4-C6-N7 -113°; O1-C2-C11-C12 -1°; hydrogen bond O5-H···N7 2.05 Å; hydrogen bond N10-H···O1 2.10 Å | 3.3
- 3: O1-C2-C3-C4 7°; C2-C3-C4-O5 166°; C3-C4-O5-H20 122°; C3-C4-C6-N7 -115°; O1-C2-C11-C12 176°; hydrogen bond O5-H···N7 2.05 Å; hydrogen bond N10-H···O1 2.08 Å | 3.3
- 4: O1-C2-C3-C4 45°; C2-C3-C4-O5 -60°; C3-C4-O5-H20 39°; C3-C4-C6-N7 38°; O1-C2-C11-C12 25°; hydrogen bond O5-H···O1 1.90 Å | 4.0

O=C(C[C@@H](O)n1nnc(Br)n1)c1ccsc1:

- 1: O1-C2-C3-C4 43°; C2-C3-C4-O5 -53°; C3-C4-O5-H20 35°; C3-C4-N6-N7 140°; O1-C2-C12-C13 -1°; hydrogen bond O5-H···O1 1.84 Å | 0.0
- 2: O1-C2-C3-C4 -14°; C2-C3-C4-O5 176°; C3-C4-O5-H20 -172°; C3-C4-N6-N7 158°; O1-C2-C12-C13 0° | 4.7
- 3: O1-C2-C3-C4 -9°; C2-C3-C4-O5 174°; C3-C4-O5-H20 -171°; C3-C4-N6-N7 156°; O1-C2-C12-C13 -1° | 4.7
- 4: O1-C2-C3-C4 -8°; C2-C3-C4-O5 64°; C3-C4-O5-H20 -65°; C3-C4-N6-N7 -37°; O1-C2-C12-C13 0°; hydrogen bond O5-H···O1 2.05 Å | 5.1
- 5: O1-C2-C3-C4 -11°; C2-C3-C4-O5 175°; C3-C4-O5-H20 -172°; C3-C4-N6-N7 156°; O1-C2-C12-C13 -179° | 6.7

O=C(C[C@@](c1cn[nH]n1)(c1nnns1)C(F)F)c1cnno1:

- 1: O1-C2-C3-C4 -1°; C2-C3-C4-C5 -66°; C3-C4-C5-C6 -41°; C3-C4-C10-N11 44°; C3-C4-C15-F16 178° | 0.0
- 2: O1-C2-C3-C4 5°; C2-C3-C4-C5 -64°; C3-C4-C5-C6 107°; C3-C4-C10-N11 13°; C3-C4-C15-F16 -61° | 5.2
- 3: O1-C2-C3-C4 -26°; C2-C3-C4-C5 -177°; C3-C4-C5-C6 -105°; C3-C4-C10-N11 -7°; C3-C4-C15-F16 55° | 5.6
- 4: O1-C2-C3-C4 13°; C2-C3-C4-C5 57°; C3-C4-C5-C6 -154°; C3-C4-C10-N11 17°; C3-C4-C15-F16 -55° | 10.8
- 5: O1-C2-C3-C4 8°; C2-C3-C4-C5 61°; C3-C4-C5-C6 59°; C3-C4-C10-N11 -36°; C3-C4-C15-F16 -167° | 11.3